A distorted molecule, calculated positions (bohr) and forces (hartree/bohr, ±0.00018). Atoms in the order of the SMILES, hydrogens last

**C#CC[C@@H]1C[C@@H]1/C=C/c1ccc(OC)cc1**

Energy above the relaxed shape: 0.0753 hartree

atom x y z Fx Fy Fz
C1 0.314 8.417 3.195 -0.0945 -0.1062 0.0281
C2 -1.234 6.640 3.670 0.0816 0.0973 -0.0308
C3 -3.207 4.808 4.015 0.0554 -0.0086 0.0981
C4 -5.135 4.910 2.248 -0.1229 0.0008 -0.0693
C5 -6.807 2.450 1.768 0.0407 0.0213 -0.0188
C6 -4.907 3.587 -0.343 -0.0500 0.0044 0.0436
C7 -2.603 2.304 -0.935 0.0558 -0.0009 -0.0366
C8 -2.043 -0.146 -0.626 0.0206 0.0108 0.0113
C9 0.486 -1.384 -1.116 -0.0943 -0.0321 0.0274
C10 2.455 -0.179 -2.007 0.1011 -0.0121 -0.0447
C11 4.713 -1.583 -2.819 -0.0560 0.0368 0.0341
C12 4.725 -4.072 -2.249 0.0626 -0.0469 -0.0136
O13 7.170 -5.268 -2.786 -0.0543 0.0235 0.0050
C14 7.229 -7.863 -2.392 -0.0082 -0.0226 0.0124
C15 2.697 -5.437 -1.258 -0.0185 0.0109 0.0006
C16 0.525 -4.026 -0.754 -0.0195 -0.0248 0.0050
H17 1.712 9.691 2.850 0.0283 0.0271 -0.0064
H18 -3.741 5.018 6.127 -0.0056 -0.0022 -0.0330
H19 -2.285 2.980 4.051 0.0014 -0.0090 -0.0050
H20 -6.459 6.642 2.211 0.0309 -0.0252 0.0014
H21 -8.836 2.737 1.298 0.0205 -0.0073 0.0107
H22 -6.082 0.696 2.732 -0.0166 0.0219 -0.0123
H23 -5.902 4.532 -1.889 0.0066 -0.0018 0.0059
H24 -1.068 3.470 -1.913 -0.0243 -0.0115 0.0148
H25 -3.439 -1.231 0.349 -0.0058 -0.0139 0.0009
H26 2.540 1.777 -2.230 -0.0038 0.0289 -0.0040
H27 6.343 -0.625 -3.488 0.0097 0.0035 -0.0060
H28 9.051 -8.403 -3.093 0.0100 -0.0084 0.0028
H29 5.810 -9.041 -3.393 0.0028 0.0145 -0.0036
H30 6.960 -8.394 -0.373 0.0082 0.0059 -0.0090
H31 2.695 -7.478 -1.009 0.0033 0.0077 0.0002
H32 -1.311 -5.028 -0.133 0.0349 0.0181 -0.0091